## Calculated conformers (gas phase, atoms numbered as in the SMILES, hydrogens last, ±0.4 kJ/mol)

### CC(=O)N[C@H]1C[C@@H]2CCCS[C@H]2CN1

conformer: shape | ΔE (kJ/mol)
1: C1-C2-N4-C5 178°; C2-N4-C5-C6 79° | 0.00
2: C1-C2-N4-C5 -172°; C2-N4-C5-C6 -66° | 1.20
3: C1-C2-N4-C5 172°; C2-N4-C5-C6 66° | 2.46

### CC(=O)N[C@H]1C[C@@H]2CCCS[C@@H]2CN1

1: C1-C2-N4-C5 -172°; C2-N4-C5-C6 86°; N4 on C5 equatorial; C8 on C7 axial; S11 on C12 equatorial; C6 on C7 equatorial; C13 on C12 axial | 0.00
2: C1-C2-N4-C5 170°; C2-N4-C5-C6 73°; N4 on C5 equatorial; C8 on C7 axial; S11 on C12 equatorial; C6 on C7 equatorial; C13 on C12 axial | 6.74
3: C1-C2-N4-C5 -13°; C2-N4-C5-C6 166°; N4 on C5 equatorial; C8 on C7 axial; S11 on C12 equatorial; C6 on C7 equatorial; C13 on C12 axial | 10.52
4: C1-C2-N4-C5 -173°; C2-N4-C5-C6 85° | 19.95
5: C1-C2-N4-C5 -5°; C2-N4-C5-C6 -59°; N4 on C5 equatorial; C8 on C7 axial; S11 on C12 equatorial; C6 on C7 equatorial; C13 on C12 axial | 21.05